**Calculated reaction energies (gas phase, 298.15 K, from a machine-learned potential, ±0.8 kcal/mol)**

reaction: type | heat of reaction (kcal/mol)
- CN(C)C1CCN(C(C)(C)C)CC1 + chlorine (ClCl) ⇌ CN(C)C1CCN(C(C)(C)CCl)CC1 + hydrogen chloride (Cl): chlorination of a saturated carbon | -27.9